Isomers of C8H14BrNS (computed, isolated molecules, 298.15 K, ±0.9 kJ/mol):

isomer: ΔH relative to the lowest isomer listed (kJ/mol)
- Br[C@@]12CNCCC[C@H]1CCS2: 0
- Br[C@@]12CNCCC[C@@H]1CCS2: 0